## Effects of one substituent, calculated (isolated molecules, 298.15 K, machine-learned potential, ±2 kJ/mol)

### Bond dissociation enthalpy

substituent: molecule; product; bond dissociation enthalpy (kJ/mol)
ethynyl: C#CCOC(=O)c1cccc(C=O)c1; C#C[CH2] + [O]C(=O)c1cccc(C=O)c1; 316
cyano: N#CCOC(=O)c1cccc(C=O)c1; [CH2]C#N + [O]C(=O)c1cccc(C=O)c1; 322
phenyl: O=Cc1cccc(C(=O)OCc2ccccc2)c1; [O]C(=O)c1cccc(C=O)c1 + [CH2]c1ccccc1; 324
formyl: O=CCOC(=O)c1cccc(C=O)c1; [CH2]C=O + [O]C(=O)c1cccc(C=O)c1; 337
acetyl: CC(=O)COC(=O)c1cccc(C=O)c1; [CH2]C(C)=O + [O]C(=O)c1cccc(C=O)c1; 346
methoxycarbonyl: COC(=O)COC(=O)c1cccc(C=O)c1; [CH2]C(=O)OC + [O]C(=O)c1cccc(C=O)c1; 351
mercapto: O=Cc1cccc(C(=O)OCS)c1; [O]C(=O)c1cccc(C=O)c1 + [CH2]S; 351
chloro: O=Cc1cccc(C(=O)OCCl)c1; [O]C(=O)c1cccc(C=O)c1 + [CH2]Cl; 362
bromo: O=Cc1cccc(C(=O)OCBr)c1; [O]C(=O)c1cccc(C=O)c1 + [CH2]Br; 364
nitro: O=Cc1cccc(C(=O)OC[N+](=O)[O-])c1; [O]C(=O)c1cccc(C=O)c1 + [CH2][N+](=O)[O-]; 367
cyclopropyl: O=Cc1cccc(C(=O)OCC2CC2)c1; [O]C(=O)c1cccc(C=O)c1 + [CH2]C1CC1; 368
trifluoromethyl: O=Cc1cccc(C(=O)OCC(F)(F)F)c1; [O]C(=O)c1cccc(C=O)c1 + [CH2]C(F)(F)F; 370
H: COC(=O)c1cccc(C=O)c1; [CH3] + [O]C(=O)c1cccc(C=O)c1; 370
amino: NCOC(=O)c1cccc(C=O)c1; [CH2]N + [O]C(=O)c1cccc(C=O)c1; 375
methoxy: COCOC(=O)c1cccc(C=O)c1; [CH2]OC + [O]C(=O)c1cccc(C=O)c1; 377
ethyl: CCCOC(=O)c1cccc(C=O)c1; [CH2]CC + [O]C(=O)c1cccc(C=O)c1; 380
acetoxy: CC(=O)OCOC(=O)c1cccc(C=O)c1; [CH2]OC(C)=O + [O]C(=O)c1cccc(C=O)c1; 380
aminomethyl: NCCOC(=O)c1cccc(C=O)c1; [CH2]CN + [O]C(=O)c1cccc(C=O)c1; 382
tert-butyl: CC(C)(C)COC(=O)c1cccc(C=O)c1; [CH2]C(C)(C)C + [O]C(=O)c1cccc(C=O)c1; 384
fluoro: O=Cc1cccc(C(=O)OCF)c1; [O]C(=O)c1cccc(C=O)c1 + [CH2]F; 394

bromo: CCC(=O)c1cccc(Br)c1; CC[C]=O + Brc1c[c]ccc1; 408
chloro: CCC(=O)c1cccc(Cl)c1; CC[C]=O + Clc1c[c]ccc1; 408
mercapto: CCC(=O)c1cccc(S)c1; CC[C]=O + Sc1c[c]ccc1; 409
ethynyl: C#Cc1cccc(C(=O)CC)c1; C#Cc1c[c]ccc1 + CC[C]=O; 410
phenyl: CCC(=O)c1cccc(-c2ccccc2)c1; CC[C]=O + [c]1cccc(-c2ccccc2)c1; 410
ethyl: CCC(=O)c1cccc(CC)c1; CC[C]=O + CCc1c[c]ccc1; 410
isopropyl: CCC(=O)c1cccc(C(C)C)c1; CC[C]=O + CC(C)c1c[c]ccc1; 410
tert-butyl: CCC(=O)c1cccc(C(C)(C)C)c1; CC[C]=O + CC(C)(C)c1c[c]ccc1; 410
benzyl: CCC(=O)c1cccc(Cc2ccccc2)c1; CC[C]=O + [c]1cccc(Cc2ccccc2)c1; 410
methylsulfonyl: CCC(=O)c1cccc(S(C)(=O)=O)c1; CC[C]=O + CS(=O)(=O)c1c[c]ccc1; 410
acetoxy: CCC(=O)c1cccc(OC(C)=O)c1; CC[C]=O + CC(=O)Oc1c[c]ccc1; 410
nitro: CCC(=O)c1cccc([N+](=O)[O-])c1; CC[C]=O + O=[N+]([O-])c1c[c]ccc1; 410
amino: CCC(=O)c1cccc(N)c1; CC[C]=O + Nc1c[c]ccc1; 411
cyclopropyl: CCC(=O)c1cccc(C2CC2)c1; CC[C]=O + [c]1cccc(C2CC2)c1; 411
methylthio: CCC(=O)c1cccc(SC)c1; CC[C]=O + CSc1c[c]ccc1; 411
dimethylamino: CCC(=O)c1cccc(N(C)C)c1; CC[C]=O + CN(C)c1c[c]ccc1; 411
carboxy: CCC(=O)c1cccc(C(=O)O)c1; CC[C]=O + O=C(O)c1c[c]ccc1; 411
methoxycarbonyl: CCC(=O)c1cccc(C(=O)OC)c1; CC[C]=O + COC(=O)c1c[c]ccc1; 411
methoxy: CCC(=O)c1cccc(OC)c1; CC[C]=O + COc1c[c]ccc1; 411
hydroxy: CCC(=O)c1cccc(O)c1; CC[C]=O + Oc1c[c]ccc1; 412

### Deprotonation enthalpy

substituent: molecule; product; deprotonation enthalpy (kJ/mol)
nitro: O=[N+]([O-])CC(O)C[N+](=O)[O-]; O=[N+]([O-])[CH-]C(O)C[N+](=O)[O-]; 1396
formyl: O=CCC(O)C[N+](=O)[O-]; O=C[CH-]C(O)C[N+](=O)[O-]; 1429
acetyl: CC(=O)CC(O)C[N+](=O)[O-]; CC(=O)[CH-]C(O)C[N+](=O)[O-]; 1441
carboxy: O=C(O)CC(O)C[N+](=O)[O-]; O=C(O)[CH-]C(O)C[N+](=O)[O-]; 1458
methylsulfonyl: CS(=O)(=O)CC(O)C[N+](=O)[O-]; CS(=O)(=O)[CH-]C(O)C[N+](=O)[O-]; 1467
methoxycarbonyl: COC(=O)CC(O)C[N+](=O)[O-]; COC(=O)[CH-]C(O)C[N+](=O)[O-]; 1467
cyano: N#CCC(O)C[N+](=O)[O-]; N#C[CH-]C(O)C[N+](=O)[O-]; 1475
carbamoyl: NC(=O)CC(O)C[N+](=O)[O-]; NC(=O)[CH-]C(O)C[N+](=O)[O-]; 1483